Vibrations, computed (gas phase, harmonic):

COC(=O)N1CCCO1, C5H9NO3

Harmonic vibrations (cm^-1): 55, 91, 117, 150, 177, 233, 345, 382, 548, 551, 679, 716, 798, 819, 851, 929, 934, 981, 990, 1029, 1088, 1148, 1180, 1189, 1223, 1248, 1256, 1272, 1309, 1344, 1376, 1391, 1484, 1497, 1503, 1510, 1515, 1528, 1776, 3034, 3066, 3086, 3100, 3132, 3147, 3149, 3168, 3180
Zero-point energy: 390 kJ/mol
Entropy at 298.15 K (vibrations below 60 cm^-1 counted as 60): 388.7 J/(mol K)
Rotational constants (GHz): 3.311, 1.260, 1.058

NC(=O)[C@@]1([C@@H](O)n2ncnc2N)CCCSC1, C9H15N5O2S

Harmonic vibrations (cm^-1): 42, 51, 79, 86, 132, 153, 181, 196, 208, 231, 273, 297, 306, 320, 349, 363, 399, 423, 435, 453, 463, 478, 536, 617, 630, 660, 673, 676, 688, 712, 726, 768, 776, 795, 832, 847, 859, 907, 911, 967, 981, 991, 1058, 1074, 1088, 1101, 1116, 1136, 1152, 1176, 1195, 1232, 1236, 1256, 1283, 1288, 1316, 1321, 1327, 1341, 1365, 1387, 1396, 1417, 1434, 1461, 1475, 1490, 1498, 1510, 1567, 1585, 1628, 1671, 1725, 3036, 3054, 3061, 3088, 3092, 3107, 3114, 3124, 3142, 3265, 3501, 3509, 3657, 3686, 3744
Zero-point energy: 688 kJ/mol
Entropy at 298.15 K (vibrations below 60 cm^-1 counted as 60): 522.6 J/(mol K)
Rotational constants (GHz): 0.772, 0.318, 0.294